## Conformers, computed (isolated molecules, atoms numbered as in the SMILES, hydrogens last, machine-learned potential, ±0.1 kcal/mol)

### COC(=O)c1cc(Cl)cc2snnc12

{"conformer": "1", "shape": "C1-O2-C3-O4 -2°; O2-C3-C5-C6 159°", "energy_above_the_lowest_kcal_per_mol": 0.00}
{"conformer": "2", "shape": "C1-O2-C3-O4 1°; O2-C3-C5-C6 25°", "energy_above_the_lowest_kcal_per_mol": 1.09}
{"conformer": "3", "shape": "C1-O2-C3-O4 -173°; O2-C3-C5-C6 -121°", "energy_above_the_lowest_kcal_per_mol": 7.38}

### COC(=O)c1cc(F)c(OC)[nH]1

{"conformer": "1", "shape": "C1-O2-C3-O4 0°; O2-C3-C5-C6 0°; C7-C9-O10-C11 0°", "energy_above_the_lowest_kcal_per_mol": 0.00}
{"conformer": "2", "shape": "C1-O2-C3-O4 0°; O2-C3-C5-C6 180°; C7-C9-O10-C11 0°", "energy_above_the_lowest_kcal_per_mol": 1.18}
{"conformer": "3", "shape": "C1-O2-C3-O4 0°; O2-C3-C5-C6 0°; C7-C9-O10-C11 178°", "energy_above_the_lowest_kcal_per_mol": 2.04}

### COC(=O)c1cc(F)c(OC)s1

{"conformer": "1", "shape": "C1-O2-C3-O4 0°; O2-C3-C5-C6 0°; C7-C9-O10-C11 180°", "energy_above_the_lowest_kcal_per_mol": 0.00}
{"conformer": "2", "shape": "C1-O2-C3-O4 0°; O2-C3-C5-C6 179°; C7-C9-O10-C11 -180°", "energy_above_the_lowest_kcal_per_mol": 0.10}
{"conformer": "3", "shape": "C1-O2-C3-O4 0°; O2-C3-C5-C6 180°; C7-C9-O10-C11 0°", "energy_above_the_lowest_kcal_per_mol": 0.80}
{"conformer": "4", "shape": "C1-O2-C3-O4 0°; O2-C3-C5-C6 -1°; C7-C9-O10-C11 20°", "energy_above_the_lowest_kcal_per_mol": 0.88}
{"conformer": "5", "shape": "C1-O2-C3-O4 0°; O2-C3-C5-C6 0°; C7-C9-O10-C11 0°", "energy_above_the_lowest_kcal_per_mol": 0.93}